Calculated heats of reaction (gas phase, 298.15 K, from a machine-learned potential, ±0.03 eV)

reaction: heat of reaction (eV)
CS(=O)(=O)CC(N)CC#N + methane (C) ⇌ acetonitrile (CC#N) + CC(N)CS(C)(=O)=O: 0.046
CS(=O)(=O)CC(N)CN + chlorine (ClCl) ⇌ CS(=O)(=O)C(Cl)C(N)CN + hydrogen chloride (Cl): -1.051
CSC(N)CCC(=O)O + chlorine (ClCl) ⇌ NC(CCC(=O)O)SCCl + hydrogen chloride (Cl): -1.208
CSC(N)CCC(C)=O + water (O) ⇌ CSC(N)CCC(C)(O)O: -0.171